# Heats of reaction (computed, gas phase, 298.15 K, machine-learned potential, ±3 kJ/mol)

| reaction | type | reaction enthalpy (kJ/mol) | ΔG (kJ/mol) | log10 K |
| --- | --- | --- | --- | --- |
| Cc1ccc(C=CC=Nc2ccc(C)cc2)cc1 + chlorine, ClCl → Cc1ccc(C=CC=Nc2ccc(CCl)cc2)cc1 + hydrogen chloride, Cl | chlorination of a saturated carbon | -115 | -110 | 19.3 |
| c1ccc2c(c1)nnc1cnoc12 + nitric acid, O[N+](=O)[O-] → O=[N+]([O-])c1cccc2nnc3cnoc3c12 + water, O | nitration of the aromatic ring with nitric acid | -92 | -87 | 15.2 |
| 1-methoxynaphthalene, COc1cccc2ccccc12 + nitric acid, O[N+](=O)[O-] → COc1c([N+](=O)[O-])ccc2ccccc12 + water, O | nitration of the aromatic ring with nitric acid | -99 | -94 | 16.5 |
| CC(=O)C1C=COC1 + hydrogen bromide, Br → CC(=O)C1COCC1Br | addition of hydrogen bromide to the C=C bond | -51 | -6 | 1.1 |
| O=C(Nc1nc(Cl)c2snnc2n1)C(F)(Br)CCO → O=CCC(F)(Br)C(=O)Nc1nc(Cl)c2snnc2n1 + hydrogen, [H][H] | loss of hydrogen from the alcohol | 78 | 39 | -6.9 |
| COC(=O)C1CCCC1S(C)(=O)=O + chlorine, ClCl → COC(=O)C1C(Cl)CCC1S(C)(=O)=O + hydrogen chloride, Cl | chlorination of a saturated carbon | -130 | -126 | 22.1 |
| CC(=O)Nc1cccc(NCC(F)(F)F)c1 + chlorine, ClCl → CC(=O)Nc1cccc(NCC(F)(F)F)c1Cl + hydrogen chloride, Cl | chlorination of the aromatic ring | -124 | -121 | 21.2 |
| OB(O)CC(=S)OCC1CCC1 + chlorine, ClCl → OB(O)CC(=S)OC(Cl)C1CCC1 + hydrogen chloride, Cl | chlorination of a saturated carbon | -126 | -123 | 21.5 |
| FC(F)CCCCCl → C=CCCC(F)F + hydrogen chloride, Cl | loss of hydrogen chloride | 62 | 17 | -3.1 |
| CC(C(=O)CC=NO)c1nncs1 + chlorine, ClCl → CC(C(=O)C(Cl)C=NO)c1nncs1 + hydrogen chloride, Cl | chlorination of a saturated carbon | -105 | -104 | 18.2 |
| CC1CCC(C(F)(F)F)CC1 + chlorine, ClCl → CC1CCC(C(F)(F)F)C(Cl)C1 + hydrogen chloride, Cl | chlorination of a saturated carbon | -118 | -114 | 20.0 |
| Cc1ccc(C(=C=O)Cc2ccncc2)cc1 + chlorine, ClCl → Cc1ccc(C(=C=O)Cc2ccncc2Cl)cc1 + hydrogen chloride, Cl | chlorination of the aromatic ring | -123 | -119 | 20.8 |